Calculated vibrations (gas phase, harmonic)

**Cc1ccc(CC(=O)C[C@@H]2CO2)cc1, C12H14O2**

Frequencies (harmonic, cm-1): 10, 41, 50, 54, 76, 100, 160, 164, 264, 307, 353, 376, 389, 400, 414, 464, 501, 569, 620, 652, 726, 762, 816, 822, 844, 857, 868, 888, 901, 950, 964, 988, 1004, 1014, 1041, 1065, 1074, 1099, 1130, 1144, 1162, 1186, 1204, 1207, 1221, 1245, 1254, 1288, 1301, 1327, 1335, 1351, 1419, 1444, 1444, 1474, 1478, 1497, 1502, 1532, 1554, 1622, 1664, 1765, 3040, 3052, 3056, 3107, 3110, 3115, 3120, 3131, 3155, 3168, 3168, 3183, 3185, 3208
Zero-point energy: 146.1 kcal/mol
Entropy at 298.15 K (vibrations below 60 cm^-1 counted as 60): 492.0 J/(mol K)
Rotational constants (GHz): 1.032, 0.505, 0.409

**Cc1ccc(CC(=O)Cc2ccc(Cl)cc2)cc1, C16H15ClO**

Frequencies (harmonic, cm-1): 16, 32, 34, 54, 62, 73, 92, 136, 169, 233, 266, 299, 331, 353, 368, 380, 386, 412, 416, 456, 497, 506, 551, 604, 641, 650, 680, 715, 726, 778, 805, 817, 832, 842, 851, 852, 875, 926, 959, 962, 980, 984, 987, 1012, 1036, 1041, 1065, 1102, 1119, 1127, 1135, 1191, 1199, 1203, 1217, 1224, 1245, 1266, 1288, 1310, 1319, 1330, 1346, 1350, 1418, 1441, 1444, 1468, 1477, 1496, 1502, 1530, 1555, 1621, 1623, 1644, 1664, 1762, 3038, 3041, 3056, 3104, 3112, 3115, 3125, 3161, 3165, 3178, 3182, 3184, 3187, 3209, 3211
Zero-point energy: 166.4 kcal/mol
Entropy at 298.15 K (vibrations below 60 cm^-1 counted as 60): 549.7 J/(mol K)
Rotational constants (GHz): 0.487, 0.348, 0.236

**N#CCC(=O)CBr, C4H4BrNO**

Frequencies (harmonic, cm-1): 32, 75, 145, 166, 345, 367, 458, 492, 580, 665, 795, 911, 944, 972, 1118, 1202, 1231, 1280, 1309, 1450, 1468, 1784, 2301, 3072, 3110, 3139, 3197
Zero-point energy: 46.6 kcal/mol
Entropy at 298.15 K (vibrations below 60 cm^-1 counted as 60): 374.2 J/(mol K)
Rotational constants (GHz): 2.297, 1.238, 0.897

**N#CCC(=O)CCF, C5H6FNO**

Frequencies (harmonic, cm-1): 39, 48, 106, 126, 254, 328, 352, 439, 450, 517, 655, 754, 821, 923, 967, 1005, 1071, 1107, 1163, 1210, 1252, 1287, 1305, 1402, 1435, 1444, 1454, 1514, 1794, 2300, 3046, 3060, 3081, 3099, 3137, 3142
Zero-point energy: 65.9 kcal/mol
Entropy at 298.15 K (vibrations below 60 cm^-1 counted as 60): 385.1 J/(mol K)
Rotational constants (GHz): 3.831, 1.134, 0.978

**N#CCC(=O)CCO, C5H7NO2**

Frequencies (harmonic, cm-1): 33, 69, 123, 158, 240, 326, 347, 424, 459, 479, 531, 623, 759, 829, 919, 958, 980, 1066, 1102, 1142, 1204, 1235, 1269, 1307, 1399, 1408, 1427, 1441, 1450, 1511, 1774, 2301, 3036, 3042, 3061, 3079, 3118, 3132, 3823
Zero-point energy: 73.7 kcal/mol
Entropy at 298.15 K (vibrations below 60 cm^-1 counted as 60): 384.1 J/(mol K)
Rotational constants (GHz): 4.326, 1.136, 0.957

**N#CCC(=O)C[SiH3], C4H7NOSi**

Frequencies (harmonic, cm-1): 29, 66, 113, 150, 169, 341, 377, 478, 516, 524, 570, 603, 722, 812, 882, 936, 941, 962, 969, 975, 1103, 1161, 1226, 1256, 1302, 1445, 1454, 1768, 2260, 2273, 2281, 2299, 3066, 3070, 3130, 3137
Zero-point energy: 62.0 kcal/mol
Entropy at 298.15 K (vibrations below 60 cm^-1 counted as 60): 386.1 J/(mol K)
Rotational constants (GHz): 2.444, 1.784, 1.162